**Reaction enthalpies from bond strengths, computed (isolated molecules, 298.15 K, bond dissociation enthalpies in kJ/mol, ±2 kJ/mol)**

FN1CCN(Cl)CC1 + O -> ON1CCN(Cl)CC1 + F: ΔH -41.1 kJ/mol
  broken: N-F in FN1CCN(Cl)CC1 298.0, O-H in O 496.4
  formed: N-O in ON1CCN(Cl)CC1 265.2, F-H in F 570.3

CSc1csc(O)n1 + Br -> Oc1nc(Br)cs1 + CS: ΔH 31.4 kJ/mol
  broken: C-S in CSc1csc(O)n1 370.7, Br-H in Br 364.7
  formed: C-Br in Oc1nc(Br)cs1 343.7, S-H in CS 360.3

NC(CB(O)O)[N+](=O)[O-] + Br -> NC(Br)CB(O)O + O=[NH+][O-]: ΔH 33.9 kJ/mol
  broken: C-N in NC(CB(O)O)[N+](=O)[O-] 253.5, Br-H in Br 364.7
  formed: C-Br in NC(Br)CB(O)O 289.8, N-H in O=[NH+][O-] 294.5

NCC(=O)NC[N+](=O)[O-] + ClCl -> Cl + NC(Cl)C(=O)NC[N+](=O)[O-]: ΔH -121.6 kJ/mol
  broken: H-C in NCC(=O)NC[N+](=O)[O-] 344.3, Cl-Cl in ClCl 242.0
  formed: H-Cl in Cl 431.1, C-Cl in NC(Cl)C(=O)NC[N+](=O)[O-] 276.8

CC#CC=CCOO + Cl -> CC#CC=CCCl + OO: ΔH 6.7 kJ/mol
  broken: C-O in CC#CC=CCOO 213.2, Cl-H in Cl 431.1
  formed: C-Cl in CC#CC=CCCl 273.8, O-H in OO 363.8

FC1COO1 + CCl -> C + FC1(Cl)COO1: ΔH -23.0 kJ/mol
  broken: H-C in FC1COO1 418.9, C-Cl in CCl 349.7
  formed: H-C in C 438.0, C-Cl in FC1(Cl)COO1 353.6